# Conformers, computed (isolated molecules, atoms numbered as in the SMILES, hydrogens last, ±0.4 kJ/mol)

## C[C@@H](N)c1cccs1

{"conformer": "1", "shape": "C1-C2-N3-H13 -57°; C1-C2-C4-C5 96°", "energy_above_the_lowest_kj_per_mol": 0.0}
{"conformer": "2", "shape": "C1-C2-N3-H13 174°; C1-C2-C4-C5 118°", "energy_above_the_lowest_kj_per_mol": 1.9}
{"conformer": "3", "shape": "C1-C2-N3-H13 -179°; C1-C2-C4-C5 -23°", "energy_above_the_lowest_kj_per_mol": 3.6}
{"conformer": "4", "shape": "C1-C2-N3-H13 70°; C1-C2-C4-C5 131°", "energy_above_the_lowest_kj_per_mol": 8.2}
{"conformer": "5", "shape": "C1-C2-N3-H13 68°; C1-C2-C4-C5 -73°", "energy_above_the_lowest_kj_per_mol": 12.1}

## CC[C@@H](N)C#N

{"conformer": "1", "shape": "C1-C2-C3-N4 176°; C2-C3-N4-H13 -179°", "energy_above_the_lowest_kj_per_mol": 0.0}
{"conformer": "2", "shape": "C1-C2-C3-N4 -61°; C2-C3-N4-H13 67°", "energy_above_the_lowest_kj_per_mol": 1.1}
{"conformer": "3", "shape": "C1-C2-C3-N4 63°; C2-C3-N4-H13 -176°", "energy_above_the_lowest_kj_per_mol": 1.7}
{"conformer": "4", "shape": "C1-C2-C3-N4 178°; C2-C3-N4-H13 179°", "energy_above_the_lowest_kj_per_mol": 6.4}
{"conformer": "5", "shape": "C1-C2-C3-N4 177°; C2-C3-N4-H13 -57°", "energy_above_the_lowest_kj_per_mol": 7.2}

## CC[C@@H](N)CCC(C)=O

{"conformer": "1", "shape": "C1-C2-C3-N4 60°; C2-C3-N4-H16 -64°; C2-C3-C5-C6 172°; C3-C5-C6-C7 -72°; C5-C6-C7-C8 169°", "energy_above_the_lowest_kj_per_mol": 0.0}
{"conformer": "2", "shape": "C1-C2-C3-N4 -62°; C2-C3-N4-H16 -52°; C2-C3-C5-C6 -179°; C3-C5-C6-C7 80°; C5-C6-C7-C8 -146°", "energy_above_the_lowest_kj_per_mol": 0.4}
{"conformer": "3", "shape": "C1-C2-C3-N4 172°; C2-C3-N4-H16 58°; C2-C3-C5-C6 173°; C3-C5-C6-C7 178°; C5-C6-C7-C8 -179°", "energy_above_the_lowest_kj_per_mol": 4.2}
{"conformer": "4", "shape": "C1-C2-C3-N4 -179°; C2-C3-N4-H16 -172°; C2-C3-C5-C6 -56°; C3-C5-C6-C7 -171°; C5-C6-C7-C8 176°", "energy_above_the_lowest_kj_per_mol": 4.2}
{"conformer": "5", "shape": "C1-C2-C3-N4 65°; C2-C3-N4-H16 -171°; C2-C3-C5-C6 179°; C3-C5-C6-C7 -70°; C5-C6-C7-C8 173°", "energy_above_the_lowest_kj_per_mol": 6.2}

## CC[C@@H](N)COC

{"conformer": "1", "shape": "C1-C2-C3-N4 63°; C2-C3-N4-H14 174°; C2-C3-C5-O6 177°; C3-C5-O6-C7 178°", "energy_above_the_lowest_kj_per_mol": 0.0}
{"conformer": "2", "shape": "C1-C2-C3-N4 62°; C2-C3-N4-H14 60°; C2-C3-C5-O6 178°; C3-C5-O6-C7 178°", "energy_above_the_lowest_kj_per_mol": 2.3}
{"conformer": "3", "shape": "C1-C2-C3-N4 175°; C2-C3-N4-H14 177°; C2-C3-C5-O6 179°; C3-C5-O6-C7 178°", "energy_above_the_lowest_kj_per_mol": 2.3}
{"conformer": "4", "shape": "C1-C2-C3-N4 178°; C2-C3-N4-H14 -51°; C2-C3-C5-O6 -59°; C3-C5-O6-C7 -177°", "energy_above_the_lowest_kj_per_mol": 3.6}
{"conformer": "5", "shape": "C1-C2-C3-N4 64°; C2-C3-N4-H14 -54°; C2-C3-C5-O6 -63°; C3-C5-O6-C7 -177°", "energy_above_the_lowest_kj_per_mol": 4.0}

## CC[C@@H](N)Cc1ccc(C)cc1

{"conformer": "1", "shape": "C1-C2-C3-N4 61°; C2-C3-N4-H19 177°; C2-C3-C5-C6 176°; C3-C5-C6-C7 101°", "energy_above_the_lowest_kj_per_mol": 0.0}
{"conformer": "2", "shape": "C1-C2-C3-N4 174°; C2-C3-N4-H19 -61°; C2-C3-C5-C6 178°; C3-C5-C6-C7 101°", "energy_above_the_lowest_kj_per_mol": 1.5}
{"conformer": "3", "shape": "C1-C2-C3-N4 64°; C2-C3-N4-H19 -63°; C2-C3-C5-C6 65°; C3-C5-C6-C7 73°", "energy_above_the_lowest_kj_per_mol": 4.1}
{"conformer": "4", "shape": "C1-C2-C3-N4 172°; C2-C3-N4-H19 60°; C2-C3-C5-C6 -65°; C3-C5-C6-C7 92°", "energy_above_the_lowest_kj_per_mol": 4.5}
{"conformer": "5", "shape": "C1-C2-C3-N4 63°; C2-C3-N4-H19 -173°; C2-C3-C5-C6 -65°; C3-C5-C6-C7 -89°", "energy_above_the_lowest_kj_per_mol": 5.2}

## CC[C@@H](N)Cc1cccs1

{"conformer": "1", "shape": "C1-C2-C3-N4 62°; C2-C3-N4-H17 -67°; C2-C3-C5-C6 178°; C3-C5-C6-C7 101°", "energy_above_the_lowest_kj_per_mol": 0.0}
{"conformer": "2", "shape": "C1-C2-C3-N4 173°; C2-C3-N4-H17 180°; C2-C3-C5-C6 179°; C3-C5-C6-C7 100°", "energy_above_the_lowest_kj_per_mol": 1.7}
{"conformer": "3", "shape": "C1-C2-C3-N4 175°; C2-C3-N4-H17 -58°; C2-C3-C5-C6 -63°; C3-C5-C6-C7 -82°", "energy_above_the_lowest_kj_per_mol": 4.0}
{"conformer": "4", "shape": "C1-C2-C3-N4 63°; C2-C3-N4-H17 -62°; C2-C3-C5-C6 62°; C3-C5-C6-C7 -114°", "energy_above_the_lowest_kj_per_mol": 4.1}
{"conformer": "5", "shape": "C1-C2-C3-N4 63°; C2-C3-N4-H17 64°; C2-C3-C5-C6 177°; C3-C5-C6-C7 -80°", "energy_above_the_lowest_kj_per_mol": 4.4}